# Calculated isomers (isolated molecules, 298.15 K)

## C8H14 (±0.008 eV)

isomer	enthalpy above the lowest of these (eV)
CC/C=C\C1CCC1	0.057
CC/C=C/C1CCC1	0.000

## C8H15NO2 (±0.009 eV)

isomer	enthalpy above the lowest of these (eV)
O[C@H]1CNC[C@@H]2OCCC[C@@H]12	0.000
O[C@H]1CNC[C@H]2OCCC[C@H]12	0.071
O[C@H]1CNC[C@H]2OCCC[C@@H]12	0.269
O[C@H]1CNC[C@@H]2OCCC[C@H]12	0.157

## C8H10O6 (±0.03 eV)

isomer	enthalpy above the lowest of these (eV)
CC(=O)OC(=O)CCC(=O)CC(=O)O	0.000
COC(=O)C(=O)CCC(=O)CC(=O)O	0.712